# Computed geometry (gas phase, Å, at the energy minimum)

## C=CCC(=O)Nc1cccc(C2CC2)c1, C13H15NO

Rotational constants (GHz): 1.186, 0.285, 0.236

30
C=CCC(=O)Nc1cccc(C2CC2)c1 C13H15NO
H 1.5259 -1.0039 4.2475
H 0.8873 -3.6909 0.6268
H -0.2570 1.1756 2.9966
C 0.0252 0.0445 0.6559
C -0.7254 3.2058 -3.2627
H -0.9192 -1.5725 4.2228
O 0.3833 -1.3546 -3.4038
H -0.2173 1.1230 -1.5764
C 0.5001 -1.9745 -0.5816
H 0.6033 -2.5307 2.7698
N 0.0208 0.1561 -1.7253
H 0.6253 -2.4871 -1.5193
C -0.0161 0.1305 3.1327
C 0.6429 -2.6378 0.6342
H 1.1427 0.6267 4.9641
H 0.9131 1.3715 -4.1828
C 0.1682 -0.6201 1.8675
H -2.0928 1.6520 -3.5561
H 0.3024 3.5440 -3.3018
H -0.2151 1.1020 0.6570
H -0.3662 0.4454 -4.9581
C 0.8163 -0.1962 4.3472
C 0.4826 -1.9821 1.8453
C 0.1880 -0.6174 -0.5640
C -0.0668 0.9165 -4.0239
C -0.6414 -0.5349 4.3331
C -1.0536 1.9585 -3.6007
H -1.3090 0.0561 4.9409
C 0.1258 -0.2270 -3.0307
H -1.4733 3.9215 -2.9542

## C=CCC(=O)Nc1cccc(C=O)c1, C11H11NO2

Rotational constants (GHz): 1.605, 0.332, 0.278

25
C=CCC(=O)Nc1cccc(C=O)c1 C11H11NO2
H -0.2435 -1.6441 1.6893
C 1.3000 -0.5551 2.7052
C 2.1463 1.3610 1.5472
H -1.1684 -1.0060 -3.2091
C -2.9740 -2.3208 -1.8266
H 2.9644 3.1258 0.5457
O 3.8485 2.8302 2.3300
H -3.5543 -0.3659 -1.3647
H -1.0703 -1.0864 -0.3401
C 0.4129 0.0393 0.5305
C 2.1666 0.5266 2.6624
O -0.1075 1.3840 -2.0167
C 3.0552 2.5270 1.4686
H -2.0936 0.4893 -3.2399
C -2.8356 -0.9956 -1.8771
N -0.4928 -0.2757 -0.4939
H 2.8536 0.7402 3.4681
C 0.4304 -0.7972 1.6486
H 1.2943 -1.2170 3.5591
H 1.2741 1.7855 -0.3761
H -2.2767 -2.9758 -2.3332
C -1.7187 -0.2965 -2.5872
C 1.2803 1.1308 0.4809
C -0.6975 0.3779 -1.6765
H -3.7934 -2.7816 -1.2945